# Calculated bond lengths and angles (isolated molecules, atoms numbered as in the SMILES, hydrogens last)

## C[Si](C)(C)[C@H](N)Cc1ccc(C#N)cc1

| bond | length (Å) |
| --- | --- |
| C1-Si2 | 1.865 |
| Si2-C3 | 1.870 |
| Si2-C4 | 1.869 |
| Si2-C5 | 1.893 |
| C5-N6 | 1.470 |
| C5-C7 | 1.535 |
| C7-C8 | 1.504 |
| C8:C9 | 1.395 |
| C9:C10 | 1.389 |
| C10:C11 | 1.394 |
| C11-C12 | 1.434 |
| C12#N13 | 1.158 |
| C11:C14 | 1.397 |
| C14:C15 | 1.386 |
| C15:C8 | 1.397 |
| C1-H16 | 1.091 |
| C1-H17 | 1.090 |
| C1-H18 | 1.091 |
| C3-H19 | 1.091 |
| C3-H20 | 1.091 |
| C3-H21 | 1.091 |
| C4-H22 | 1.091 |
| C4-H23 | 1.091 |
| C4-H24 | 1.091 |
| C5-H25 | 1.102 |
| N6-H26 | 1.012 |
| N6-H27 | 1.014 |
| C7-H28 | 1.091 |
| C7-H29 | 1.092 |
| C9-H30 | 1.082 |
| C10-H31 | 1.080 |
| C14-H32 | 1.080 |
| C15-H33 | 1.082 |

| angle | value (degrees) |
| --- | --- |
| C1-Si2-C3 | 110.1 |
| C1-Si2-C4 | 110.5 |
| C1-Si2-C5 | 109.6 |
| C3-Si2-C4 | 109.8 |
| C3-Si2-C5 | 108.2 |
| C4-Si2-C5 | 108.7 |
| Si2-C5-N6 | 109.2 |
| Si2-C5-C7 | 111.5 |
| N6-C5-C7 | 108.8 |
| C5-C7-C8 | 111.9 |
| C7-C8-C9 | 121.0 |
| C7-C8-C15 | 120.3 |
| C9-C8-C15 | 118.6 |
| C8-C9-C10 | 121.0 |

## CC(C)(CC#N)c1ccccc1

| bond | length (Å) |
| --- | --- |
| C1-C2 | 1.526 |
| C2-C3 | 1.532 |
| C2-C4 | 1.548 |
| C4-C5 | 1.463 |
| C5#N6 | 1.156 |
| C2-C7 | 1.526 |
| C7:C8 | 1.394 |
| C8:C9 | 1.393 |
| C9:C10 | 1.387 |
| C10:C11 | 1.391 |
| C11:C12 | 1.388 |
| C12:C7 | 1.400 |
| C1-H13 | 1.089 |
| C1-H14 | 1.090 |
| C1-H15 | 1.089 |
| C3-H16 | 1.089 |
| C3-H17 | 1.089 |
| C3-H18 | 1.090 |
| C4-H19 | 1.090 |
| C4-H20 | 1.091 |
| C8-H21 | 1.079 |
| C9-H22 | 1.081 |
| C10-H23 | 1.081 |
| C11-H24 | 1.081 |
| C12-H25 | 1.082 |

| angle | value (degrees) |
| --- | --- |
| C1-C2-C3 | 108.6 |
| C1-C2-C4 | 108.7 |
| C1-C2-C7 | 112.5 |
| C3-C2-C4 | 109.8 |
| C3-C2-C7 | 110.1 |
| C4-C2-C7 | 107.1 |
| C2-C4-C5 | 112.6 |
| C4-C5-N6 | 178.6 |
| C2-C7-C8 | 122.4 |
| C2-C7-C12 | 119.8 |
| C8-C7-C12 | 117.8 |
| C7-C8-C9 | 121.1 |
| C8-C9-C10 | 120.4 |
| C9-C10-C11 | 119.2 |

## NCCSC(=O)CCCl

| bond | length (Å) |
| --- | --- |
| N1-C2 | 1.451 |
| C2-C3 | 1.530 |
| C3-S4 | 1.804 |
| S4-C5 | 1.762 |
| C5=O6 | 1.208 |
| C5-C7 | 1.516 |
| C7-C8 | 1.514 |
| C8-Cl9 | 1.788 |
| N1-H10 | 1.013 |
| N1-H11 | 1.012 |
| C2-H12 | 1.092 |
| C2-H13 | 1.090 |
| C3-H14 | 1.090 |
| C3-H15 | 1.090 |
| C7-H16 | 1.092 |
| C7-H17 | 1.089 |
| C8-H18 | 1.085 |
| C8-H19 | 1.085 |

| angle | value (degrees) |
| --- | --- |
| N1-C2-C3 | 116.2 |
| C2-C3-S4 | 112.5 |
| C3-S4-C5 | 100.5 |
| S4-C5-O6 | 124.6 |
| S4-C5-C7 | 113.5 |
| O6-C5-C7 | 122.0 |
| C5-C7-C8 | 110.2 |
| C7-C8-Cl9 | 110.5 |